# Reaction enthalpies from bond strengths (computed, gas phase, 298.15 K, bond dissociation enthalpies in kJ/mol, ±2 kJ/mol)

CCCC=Cc1cccc(N(C)C)c1 + BrBr → CCCC=CBr + CN(C)c1cccc(Br)c1; broken C-C in CCCC=Cc1cccc(N(C)C)c1 486.1, Br-Br in BrBr 192.5; formed C-Br in CCCC=CBr 339.3, C-Br in CN(C)c1cccc(Br)c1 344.4; ΔH 678.6 - 683.7 = -5.1 kJ/mol

CCCC=Cc1cccc(O)c1 + Cl → CCCCl + C=Cc1cccc(O)c1; broken C-C in CCCC=Cc1cccc(O)c1 421.3, Cl-H in Cl 431.1; formed C-Cl in CCCCl 356.2, C-H in C=Cc1cccc(O)c1 463.5; ΔH 852.4 - 819.7 = 32.7 kJ/mol